# Reaction enthalpies from bond strengths, computed (isolated molecules, 298.15 K, bond dissociation enthalpies in kcal/mol, from a machine-learned potential, ±0.5 kcal/mol)

N#CCCC(N)(O)F + water, O → N#CCCO + NC(O)F: ΔH 17.3 kcal/mol
  broken: C-C in N#CCCC(N)(O)F 93.4, O-H in water, O 118.6
  formed: C-O in N#CCCO 95.6, C-H in NC(O)F 99.1